# Enthalpies of isomers (calculated, isolated molecules, 298.15 K, ±0.3 kcal/mol)

## C6H8N2O2S3

isomer: relative enthalpy (kcal/mol)
NS(=O)(=O)[C@@H]1C[C@H]1Sc1ccsn1: 0.0
NS(=O)(=O)[C@@H]1C[C@@H]1Sc1ccsn1: 5.5

## C6H8O2Si

C#C[C@@H](O)/C=C/C(=O)[SiH3]: 0.0
C#C[C@@H](O)/C=C\C(=O)[SiH3]: 1.8

## C4H6OSi

2-silylfuran ([SiH3]c1ccco1): 0.0
O=C=C/C=C/[SiH3]: 14.6
C#CC(=O)C[SiH3]: 28.6
C#C[C@@H]1O[C@H]1[SiH3]: 58.6

## C4H8F2S2

CCSSCC(F)F: 0.0
CSCSCC(F)F: 7.4
FCCSSCCF: 10.3